Conformers of O=[N+]([O-])[C@@H]1CSC[C@@H]2CCC[C@@H]21, computed (gas phase, atoms numbered as in the SMILES, hydrogens last, ±0.4 kJ/mol)

conformer,shape,energy above the lowest (kJ/mol)
1,O1-N2-C4-C5 -164°; N2 on C4 equatorial; C9 on C8 equatorial; C11 on C12 axial,0.00
2,O1-N2-C4-C5 25°,14.47
3,O1-N2-C4-C5 118°,24.08
4,O1-N2-C4-C5 62°,24.24
5,O1-N2-C4-C5 35°; N2 on C4 axial; C9 on C8 axial; C11 on C12 equatorial,26.46